## Conformers, computed (isolated molecules, atoms numbered as in the SMILES, hydrogens last, ±0.004 eV)

### Cc1ccc([C@H]2O[C@@H]2O)cc1

| conformer | shape | energy above the lowest (eV) |
| --- | --- | --- |
| 1 | C4-C5-C6-O7 161°; O7-C8-O9-H19 -35° | 0.000 |
| 2 | C4-C5-C6-O7 162°; O7-C8-O9-H19 84° | 0.021 |
| 3 | C4-C5-C6-O7 163°; O7-C8-O9-H19 85° | 0.022 |

### CC(=O)Nc1nc(C(=O)O)cc([N+](=O)[O-])n1

| conformer | shape | energy above the lowest (eV) |
| --- | --- | --- |
| 1 | C1-C2-N4-C5 1°; C2-N4-C5-N6 180°; N6-C7-C8-O9 -180°; C7-C8-O10-H21 0°; C11-C12-N13-O14 4°; hydrogen bond O10-H···N6 2.04 Å | 0.000 |
| 2 | C1-C2-N4-C5 179°; C2-N4-C5-N6 -2°; N6-C7-C8-O9 -180°; C7-C8-O10-H21 0°; C11-C12-N13-O14 -175°; hydrogen bond O10-H···N6 2.00 Å | 0.042 |
| 3 | C1-C2-N4-C5 0°; C2-N4-C5-N6 -179°; N6-C7-C8-O9 -179°; C7-C8-O10-H21 -180°; C11-C12-N13-O14 179° | 0.059 |
| 4 | C1-C2-N4-C5 0°; C2-N4-C5-N6 0°; N6-C7-C8-O9 179°; C7-C8-O10-H21 -180°; C11-C12-N13-O14 0° | 0.074 |
| 5 | C1-C2-N4-C5 -1°; C2-N4-C5-N6 -180°; N6-C7-C8-O9 0°; C7-C8-O10-H21 -180°; C11-C12-N13-O14 -1° | 0.101 |

### N[C@H]1N[C@H]1Oc1ccccc1

| conformer | shape | energy above the lowest (eV) |
| --- | --- | --- |
| 1 | H12-N1-C2-N3 -48°; N3-C4-O5-C6 -81°; C4-O5-C6-C7 -172° | 0.000 |
| 2 | H12-N1-C2-N3 -50°; N3-C4-O5-C6 -82°; C4-O5-C6-C7 10° | 0.033 |
| 3 | H12-N1-C2-N3 162°; N3-C4-O5-C6 -81°; C4-O5-C6-C7 -172° | 0.058 |
| 4 | H12-N1-C2-N3 -48°; N3-C4-O5-C6 165°; C4-O5-C6-C7 165° | 0.071 |
| 5 | H12-N1-C2-N3 174°; N3-C4-O5-C6 161°; C4-O5-C6-C7 171° | 0.100 |